Calculated isomers (gas phase, 298.15 K)

C20H25ClN2O (±1.4 kJ/mol)

| isomer | ΔH relative to the lowest isomer listed (kJ/mol) |
| --- | --- |
| C#C[C@@H](C(=O)[C@@H]1C[C@H]2CC[C@@H]3CCCC[C@H]3[C@H]2N1)c1c[nH]cc1Cl | 0 |
| C#C[C@@H](C(=O)[C@@H]1C[C@@H]2CC[C@@H]3CCCC[C@@H]3[C@@H]2N1)c1c[nH]cc1Cl | 20 |
| C#C[C@@H](C(=O)[C@@H]1C[C@@H]2CC[C@@H]3CCCC[C@H]3[C@H]2N1)c1c[nH]cc1Cl | 36 |
| C#C[C@@H](C(=O)[C@H]1C[C@@H]2CC[C@@H]3CCCC[C@@H]3[C@H]2N1)c1c[nH]cc1Cl | 43 |

C7H7N3O2 (±2 kJ/mol)

| isomer | ΔH relative to the lowest isomer listed (kJ/mol) |
| --- | --- |
| NC(=O)c1ncnc2c1C[C@@H]2O | 0 |
| c1cc(OCc2cn[nH]c2)no1 | 170 |
| c1cc(OCc2cnoc2)n[nH]1 | 175 |

C13H13N3O3S2 (±4 kJ/mol)

| isomer | ΔH relative to the lowest isomer listed (kJ/mol) |
| --- | --- |
| NS(=O)(=O)[C@@H]1COc2cc(Sc3cnccn3)ccc2C1 | 0 |
| C#C[C@@H]1SC[C@](C#N)(S(=O)(=O)Nc2ccccn2)[C@H]1CO | 172 |
| C#Cc1c(CN)c(/N=C/[C@@H]2S[C@H]2S)cc(C(=O)O)c1NO | 299 |

C15H13NO2 (±3 kJ/mol)

| isomer | ΔH relative to the lowest isomer listed (kJ/mol) |
| --- | --- |
| CC(=O)Nc1cc(C=O)cc(-c2ccccc2)c1 | 0 |
| O=C1OC[C@@H](c2ccncc2)[C@@H]1c1ccccc1 | 38 |
| O=C(/C=C/c1ccccc1)OCc1ccncc1 | 87 |
| C/C(=C/c1ccccc1)c1ccc([N+](=O)[O-])cc1 | 330 |
| O=[N+]([O-])c1ccc(-c2cccc(C3CC3)c2)cc1 | 363 |

C6H9NO2 (±0.8 kJ/mol)

| isomer | ΔH relative to the lowest isomer listed (kJ/mol) |
| --- | --- |
| NC(=O)C/C=C\[C@@H]1CO1 | 0 |
| NC(=O)C/C=C/[C@@H]1CO1 | 0 |

C10H18OS (±0.9 kJ/mol)

| isomer | ΔH relative to the lowest isomer listed (kJ/mol) |
| --- | --- |
| CS[C@@H]1CC[C@H](C(C)(C)C)C1=O | 0 |
| CS[C@@H]1CC[C@@H](C(C)(C)C)C1=O | 8 |